Calculated geometry and vibrations of C=C[C@H]1CC[C@H](NS(=O)(=O)c2cnnc(P(C)C)c2)CN1, C13H21N4O2PS (isolated molecules, Å, at the energy minimum):

42
C13H21N4O2PS
H -1.027 -0.275 -2.059
C 0.311 1.225 -1.290
H 1.895 2.632 -0.938
H 1.270 -1.182 -2.337
H -1.401 -1.091 5.904
H -1.342 -4.476 3.676
H 1.697 1.131 -4.247
H 3.350 1.701 -2.516
C 2.066 0.441 -3.467
C -1.690 -2.003 5.382
H 0.521 -0.996 -3.922
C 4.350 -0.617 -3.505
C -0.228 0.369 -2.427
C -1.602 1.187 1.600
C 0.894 -0.450 -3.055
H 4.606 -0.213 -2.537
C -0.891 0.235 2.292
H -2.689 -3.462 3.097
N 2.516 1.174 -2.294
H 0.658 0.580 -0.481
H 1.115 2.770 -2.528
N -0.763 2.057 -0.754
N -2.954 -0.889 2.762
H -3.599 1.790 1.031
H -0.665 1.031 -3.182
O -1.667 3.661 0.842
H -1.243 2.692 -1.373
C -1.625 -0.811 2.866
H 5.082 -1.236 -4.002
H 0.184 0.292 2.395
O 0.531 2.574 1.319
H -1.433 -2.852 6.014
H 2.935 -0.822 -5.031
C -2.988 1.057 1.540
N -3.641 0.048 2.106
H -2.764 -1.993 5.198
P -0.754 -2.142 3.809
C -1.609 -3.597 3.090
C 1.490 2.061 -1.771
C 3.165 -0.382 -4.067
S -0.793 2.536 0.791
H -1.268 -3.756 2.068

Harmonic vibrations (cm^-1): 11, 14, 20, 31, 57, 79, 104, 111, 112, 143, 186, 190, 199, 210, 224, 235, 238, 250, 252, 274, 289, 298, 334, 358, 390, 415, 423, 441, 446, 477, 481, 518, 568, 591, 616, 636, 671, 691, 698, 728, 763, 785, 824, 829, 835, 873, 888, 919, 926, 938, 947, 953, 964, 966, 978, 987, 1019, 1022, 1033, 1072, 1084, 1104, 1121, 1128, 1140, 1150, 1159, 1177, 1193, 1220, 1227, 1257, 1276, 1301, 1311, 1321, 1326, 1336, 1344, 1364, 1369, 1386, 1392, 1400, 1405, 1415, 1455, 1458, 1462, 1472, 1474, 1483, 1486, 1490, 1495, 1509, 1567, 1602, 1692, 2901, 2918, 3013, 3034, 3037, 3042, 3065, 3088, 3096, 3110, 3126, 3127, 3133, 3137, 3150, 3161, 3201, 3203, 3247, 3531, 3598
Zero-point energy: 214.4 kcal/mol
Entropy at 298.15 K (vibrations below 60 cm^-1 counted as 60): 649.2 J/(mol K)
Rotational constants (GHz): 0.365, 0.139, 0.114